**Computed conformers of CS[C@H]1C[C@@H](B(O)O)C[C@H]2CCN[C@]21[Si](C)(C)CS (isolated molecules, atoms numbered as in the SMILES, hydrogens last, ±0.004 eV)**

conformer: shape, relative energy (eV)
1: C1-S2-C3-C4 74°; C4-C5-B6-O7 118°; C5-B6-O7-H27 0°; C5-B6-O8-H28 179°; N13-C14-Si15-C16 -83°; S2 on C3 equatorial; B6 on C5 equatorial; C11 on C10 equatorial; N13 on C14 axial; Si15 on C14 equatorial, 0.000
2: C1-S2-C3-C4 85°; C4-C5-B6-O7 162°; C5-B6-O7-H27 178°; C5-B6-O8-H28 4°; N13-C14-Si15-C16 -166°, 0.051
3: C1-S2-C3-C4 76°; C4-C5-B6-O7 -31°; C5-B6-O7-H27 -175°; C5-B6-O8-H28 179°; N13-C14-Si15-C16 55°, 0.088
4: C1-S2-C3-C4 79°; C4-C5-B6-O7 137°; C5-B6-O7-H27 -2°; C5-B6-O8-H28 1°; N13-C14-Si15-C16 -50°, 0.127
5: C1-S2-C3-C4 75°; C4-C5-B6-O7 -170°; C5-B6-O7-H27 -178°; C5-B6-O8-H28 179°; N13-C14-Si15-C16 152°; S2 on C3 equatorial; B6 on C5 equatorial; C11 on C10 equatorial; N13 on C14 axial; Si15 on C14 equatorial, 0.217